Bond dissociation enthalpy by substituent (calculated, isolated molecules, 298.15 K, from a machine-learned potential, ±0.5 kcal/mol)

substituent: molecule, product, bond dissociation enthalpy (kcal/mol)
- H: CC(=O)C[Si](C)(C)C, C[C]=O + [CH2][Si](C)(C)C, 84.3
- ethyl: CCCC(=O)C[Si](C)(C)C, CCC[C]=O + [CH2][Si](C)(C)C, 85.0
- 4-chlorophenyl: C[Si](C)(C)CC(=O)Cc1ccc(Cl)cc1, [CH2][Si](C)(C)C + O=[C]Cc1ccc(Cl)cc1, 85.7
- 2-thienyl: C[Si](C)(C)CC(=O)Cc1cccs1, [CH2][Si](C)(C)C + O=[C]Cc1cccs1, 86.0
- cyanomethyl: C[Si](C)(C)CC(=O)CCC#N, [CH2][Si](C)(C)C + N#CCC[C]=O, 87.1
- carbamoyl: C[Si](C)(C)CC(=O)CC(N)=O, [CH2][Si](C)(C)C + NC(=O)C[C]=O, 87.6
- carboxymethyl: C[Si](C)(C)CC(=O)CCC(=O)O, [CH2][Si](C)(C)C + O=[C]CCC(=O)O, 87.8

- hydroxymethyl: NCCCCCO, NC[CH]CCCO + [H], 96.7
- methylsulfonyl: CS(=O)(=O)CCCCN, CS(=O)(=O)CC[CH]CN + [H], 97.6
- carbamoyl: NCCCCC(N)=O, NC[CH]CCC(N)=O + [H], 98.1
- acetamido: CC(=O)NCCCCN, CC(=O)NCC[CH]CN + [H], 98.1
- hydroxy: NCCCCO, NC[CH]CCO + [H], 98.2
- amino: NCCCCN, NC[CH]CCN + [H], 98.5
- methoxymethyl: COCCCCCN, COCCC[CH]CN + [H], 98.6
- methoxy: COCCCCN, COCC[CH]CN + [H], 98.7
- methoxycarbonyl: COC(=O)CCCCN, COC(=O)CC[CH]CN + [H], 98.8
- cyanomethyl: N#CCCCCCN, N#CCCC[CH]CN + [H], 98.9
- fluoromethyl: NCCCCCF, NC[CH]CCCF + [H], 99.0
- mercapto: NCCCCS, NC[CH]CCS + [H], 99.0
- acetyl: CC(=O)CCCCN, CC(=O)CC[CH]CN + [H], 99.0
- nitro: NCCCC[N+](=O)[O-], NC[CH]CC[N+](=O)[O-] + [H], 99.1
- propargyl: C#CCCCCCN, C#CCCC[CH]CN + [H], 99.1
- methyl: CCCCCN, CCC[CH]CN + [H], 99.1
- chloro: NCCCCCl, NC[CH]CCCl + [H], 99.1
- cyclopropyl: NCCCCC1CC1, NC[CH]CCC1CC1 + [H], 99.1
- methylthio: CSCCCCN, CSCC[CH]CN + [H], 99.1
- fluoro: NCCCCF, NC[CH]CCF + [H], 99.1
- H: CCCCN, CC[CH]CN + [H], 99.1
- tert-butyl: CC(C)(C)CCCCN, CC(C)(C)CC[CH]CN + [H], 99.2
- aminomethyl: NCCCCCN, NC[CH]CCCN + [H], 99.2
- vinyl: C=CCCCCN, C=CCC[CH]CN + [H], 99.2
- dimethylamino: CN(C)CCCCN, CN(C)CC[CH]CN + [H], 99.2
- trifluoromethyl: NCCCCC(F)(F)F, NC[CH]CCC(F)(F)F + [H], 99.3
- formyl: NCCCCC=O, NC[CH]CCC=O + [H], 99.3
- isopropyl: CC(C)CCCCN, CC(C)CC[CH]CN + [H], 99.3
- ethyl: CCCCCCN, CCCC[CH]CN + [H], 99.3
- bromo: NCCCCBr, NC[CH]CCBr + [H], 99.3
- ethynyl: C#CCCCCN, C#CCC[CH]CN + [H], 99.3
- cyano: N#CCCCCN, N#CCC[CH]CN + [H], 99.3
- cyclobutyl: NCCCCC1CCC1, NC[CH]CCC1CCC1 + [H], 99.3
- acetoxy: CC(=O)OCCCCN, CC(=O)OCC[CH]CN + [H], 99.4
- benzyl: NCCCCCc1ccccc1, NC[CH]CCCc1ccccc1 + [H], 99.4
- phenyl: NCCCCc1ccccc1, NC[CH]CCc1ccccc1 + [H], 99.4
- carboxy: NCCCCC(=O)O, NC[CH]CCC(=O)O + [H], 99.5

- bromo: COC(=O)CC(C)CBr, COC(=O)C[C](C)CBr + [H], 94.5
- tert-butyl: COC(=O)CC(C)CC(C)(C)C, COC(=O)C[C](C)CC(C)(C)C + [H], 95.3
- hydroxymethyl: COC(=O)CC(C)CCO, COC(=O)C[C](C)CCO + [H], 96.0
- methylsulfonyl: COC(=O)CC(C)CS(C)(=O)=O, COC(=O)C[C](C)CS(C)(=O)=O + [H], 96.1
- mercapto: COC(=O)CC(C)CS, COC(=O)C[C](C)CS + [H], 96.5
- aminomethyl: COC(=O)CC(C)CCN, COC(=O)C[C](C)CCN + [H], 96.6
- chloro: COC(=O)CC(C)CCl, COC(=O)C[C](C)CCl + [H], 96.7
- isopropyl: COC(=O)CC(C)CC(C)C, COC(=O)C[C](C)CC(C)C + [H], 96.8
- phenyl: COC(=O)CC(C)Cc1ccccc1, COC(=O)C[C](C)Cc1ccccc1 + [H], 96.8
- acetyl: COC(=O)CC(C)CC(C)=O, COC(=O)C[C](C)CC(C)=O + [H], 96.9
- hydroxy: COC(=O)CC(C)CO, COC(=O)C[C](C)CO + [H], 97.0
- ethyl: CCCC(C)CC(=O)OC, CCC[C](C)CC(=O)OC + [H], 97.0
- H: COC(=O)CC(C)C, COC(=O)C[C](C)C + [H], 97.1
- trifluoromethyl: COC(=O)CC(C)CC(F)(F)F, COC(=O)C[C](C)CC(F)(F)F + [H], 97.2
- benzyl: COC(=O)CC(C)CCc1ccccc1, COC(=O)C[C](C)CCc1ccccc1 + [H], 97.3
- methyl: CCC(C)CC(=O)OC, CC[C](C)CC(=O)OC + [H], 97.3
- methylthio: COC(=O)CC(C)CSC, COC(=O)C[C](C)CSC + [H], 97.4
- cyclopropyl: COC(=O)CC(C)CC1CC1, COC(=O)C[C](C)CC1CC1 + [H], 97.4
- carbamoyl: COC(=O)CC(C)CC(N)=O, COC(=O)C[C](C)CC(N)=O + [H], 97.4
- dimethylamino: COC(=O)CC(C)CN(C)C, COC(=O)C[C](C)CN(C)C + [H], 97.5
- nitro: COC(=O)CC(C)C[N+](=O)[O-], COC(=O)C[C](C)C[N+](=O)[O-] + [H], 97.6
- acetamido: COC(=O)CC(C)CNC(C)=O, COC(=O)C[C](C)CNC(C)=O + [H], 97.7
- amino: COC(=O)CC(C)CN, COC(=O)C[C](C)CN + [H], 97.8
- methoxycarbonyl: COC(=O)CC(C)CC(=O)OC, COC(=O)C[C](C)CC(=O)OC + [H], 97.8
- vinyl: C=CCC(C)CC(=O)OC, C=CC[C](C)CC(=O)OC + [H], 97.9
- formyl: COC(=O)CC(C)CC=O, COC(=O)C[C](C)CC=O + [H], 97.9
- carboxy: COC(=O)CC(C)CC(=O)O, COC(=O)C[C](C)CC(=O)O + [H], 98.0
- fluoro: COC(=O)CC(C)CF, COC(=O)C[C](C)CF + [H], 98.1
- acetoxy: COC(=O)CC(C)COC(C)=O, COC(=O)C[C](C)COC(C)=O + [H], 98.1
- cyano: COC(=O)CC(C)CC#N, COC(=O)C[C](C)CC#N + [H], 98.5
- methoxy: COCC(C)CC(=O)OC, COC[C](C)CC(=O)OC + [H], 98.7
- ethynyl: C#CCC(C)CC(=O)OC, C#CC[C](C)CC(=O)OC + [H], 98.9